# Isomers, computed (isolated molecules, 298.15 K)

## C11H17BN4O3 (±3 kJ/mol)

| isomer | relative enthalpy (kJ/mol) |
| --- | --- |
| O=C(Nc1cccnn1)N[C@H]1CCC[C@H](B(O)O)C1 | 0 |
| N[C@H](NC1CCCC1)c1cnc(B(O)O)c(C=O)n1 | 81 |
| CCO[C@]1(/C=N/c2cncnc2B(O)O)CCCN1 | 124 |

## C16H25FN2O (±1.3 kJ/mol)

| isomer | relative enthalpy (kJ/mol) |
| --- | --- |
| C#C[C@]12CCCO[C@H]1[C@@H](F)[C@H](N(C)C1CCCCC1)N2 | 0 |
| C#C[C@]12CCCO[C@H]1[C@H](F)[C@H](N(C)C1CCCCC1)N2 | 20 |
| C#C[C@]12CCCO[C@@H]1[C@H](F)[C@@H](N(C)C1CCCCC1)N2 | 34 |

## C8H13N3OS (±2 kJ/mol)

| isomer | relative enthalpy (kJ/mol) |
| --- | --- |
| c1nnc(C[C@H]2NCCCCS2)o1 | 113 |
| CC(C)(C/C=N/O)n1ccc(S)n1 | 207 |
| CC[C@H](SC)c1ccc(NO)nn1 | 251 |
| CS[C@H]1CCC[C@@H](C(=O)N=[N+]=[N-])C1 | 125 |
| CSc1cc(N(C)C)nc(CO)n1 | 23 |
| NCCNC(=O)[C@H](N)c1cccs1 | 0 |
| CSc1ncccc1N(N)CCO | 149 |
| c1cc(CN[C@H]2OCCCS2)[nH]n1 | 112 |

## C7H12F3NO3 (±3 kJ/mol)

| isomer | relative enthalpy (kJ/mol) |
| --- | --- |
| CC(C)(C)N[C@H](OC(F)(F)F)C(=O)O | 0 |
| CN(C)CC(=O)C[C@H](O)OC(F)(F)F | 87 |

## C10H18NO3P (±1 kJ/mol)

| isomer | relative enthalpy (kJ/mol) |
| --- | --- |
| COC(=O)C[P@](C)[C@@H]1CCC[C@H]1/C=N/O | 0 |
| COC(=O)C[P@](C)[C@H]1CCC[C@@H]1/C=N/O | 2 |
| COC(=O)C[P@](C)[C@H]1CCC[C@@H]1/C=N\O | 9 |
| COC(=O)C[P@](C)[C@H]1CCC[C@H]1/C=N\O | 8 |

## C4H8OS2 (±1.4 kJ/mol)

| isomer | relative enthalpy (kJ/mol) |
| --- | --- |
| CC(=O)CSCS | 24 |
| CSSCC(C)=O | 6 |
| CCSC(=O)CS | 0 |
| CSCC(=O)CS | 30 |
| CS[C@H]1COCS1 | 72 |
| CSCO/C=C\S | 120 |
| CSCSCC=O | 64 |
| CSCOC(C)=S | 60 |